Geometry and vibrations of CN[C@@](Br)(CCN(C)C)c1nsc(C)n1, C9H17BrN4S (calculated, isolated molecules, Å, at the energy minimum)

Harmonic vibrations (cm^-1): 43, 47, 62, 75, 85, 102, 123, 137, 169, 174, 187, 214, 244, 255, 271, 283, 318, 328, 364, 374, 412, 431, 458, 474, 551, 604, 646, 656, 686, 719, 751, 808, 839, 885, 956, 967, 1011, 1037, 1044, 1071, 1088, 1093, 1112, 1124, 1150, 1180, 1188, 1217, 1242, 1277, 1315, 1318, 1329, 1368, 1397, 1414, 1422, 1442, 1466, 1467, 1468, 1483, 1484, 1492, 1495, 1496, 1502, 1504, 1512, 1515, 1524, 1553, 1559, 2926, 2935, 2940, 3017, 3052, 3075, 3077, 3081, 3087, 3097, 3123, 3129, 3133, 3140, 3142, 3143, 3572
Zero-point energy: 698 kJ/mol
Entropy at 298.15 K (vibrations below 60 cm^-1 counted as 60): 563.8 J/(mol K)
Rotational constants (GHz): 0.463, 0.369, 0.268

32
CN[C@@](Br)(CCN(C)C)c1nsc(C)n1
C 0.0226 -1.5957 0.4901
H 0.4666 -0.6950 -3.5643
H 2.2293 0.9479 -1.7256
H 0.6739 -2.2882 -1.4398
H 0.3823 1.0366 -3.1895
C 0.9691 2.3889 1.3987
N -1.3558 1.7830 1.0010
C -0.4941 0.8054 1.1515
H -1.0302 0.0122 -2.9140
H -2.4703 -2.7069 0.0427
C 2.2701 3.0840 1.6072
N -2.2514 -0.7066 0.6276
H 2.7249 2.7359 2.5323
H -2.8111 0.0889 0.8976
Br -0.8808 -1.1032 3.1789
N 0.8198 1.0928 1.3843
C -0.9613 -0.6178 1.1132
H 2.4505 -0.7863 -2.0431
H -0.2626 -2.6092 0.7693
H 2.1395 4.1624 1.6586
C -2.9449 -1.9765 0.6960
C 0.0431 -1.4809 -1.0308
S -0.5232 3.1934 1.1358
C 1.9335 -0.0511 -1.4060
H -3.9644 -1.8295 0.3505
H 2.9465 2.8505 0.7864
H -0.9680 -1.6366 -1.4064
H -2.9615 -2.3765 1.7138
N 0.4899 -0.1772 -1.4977
H 2.2590 -0.1840 -0.3772
H 1.0024 -1.4104 0.9226
C 0.0565 0.0498 -2.8638